Reaction enthalpies from bond strengths, computed (isolated molecules, 298.15 K, bond dissociation enthalpies in kJ/mol, machine-learned potential, ±2 kJ/mol):

C=Cc1cccc(NCCN)c1 + C → C=CC + NCCNc1ccccc1
Broken: C-C in C=Cc1cccc(NCCN)c1 483.8, C-H in C 438.0
Formed: C-C in C=CC 423.0, C-H in NCCNc1ccccc1 469.1
ΔH = 921.8 - 892.1 = 29.7 kJ/mol